Conformers (computed, gas phase, atoms numbered as in the SMILES, hydrogens last, from a machine-learned potential, ±0.004 eV):

CO[C@]1(C)CC[C@H](CBr)[C@]1(C)O

conformer: shape, relative energy (eV)
1: C1-O2-C3-C4 65°; C6-C7-C8-Br9 65°; C7-C10-O12-H29 -153°; hydrogen bond O12-H···O2 2.05 Å, 0.000
2: C1-O2-C3-C4 57°; C6-C7-C8-Br9 63°; C7-C10-O12-H29 -83°; hydrogen bond O12-H···O2 1.97 Å, 0.036
3: C1-O2-C3-C4 63°; C6-C7-C8-Br9 162°; C7-C10-O12-H29 -153°; hydrogen bond O12-H···O2 2.04 Å, 0.051
4: C1-O2-C3-C4 -33°; C6-C7-C8-Br9 66°; C7-C10-O12-H29 -145°; hydrogen bond O12-H···O2 2.04 Å, 0.097
5: C1-O2-C3-C4 57°; C6-C7-C8-Br9 -52°; C7-C10-O12-H29 -77°; hydrogen bond O12-H···O2 1.99 Å, 0.115

CO[C@]1(C)CC[C@H](CBr)[C@@]1(C)O

1: C1-O2-C3-C4 -53°; C6-C7-C8-Br9 177°; C7-C10-O12-H29 -58°, 0.000
2: C1-O2-C3-C4 59°; C6-C7-C8-Br9 63°; C7-C10-O12-H29 -172°, 0.011
3: C1-O2-C3-C4 61°; C6-C7-C8-Br9 67°; C7-C10-O12-H29 -178°, 0.017
4: C1-O2-C3-C4 54°; C6-C7-C8-Br9 64°; C7-C10-O12-H29 38°, 0.040
5: C1-O2-C3-C4 54°; C6-C7-C8-Br9 160°; C7-C10-O12-H29 -71°, 0.043

CO[C@]1(C)CC[C@@H](CBr)[C@]1(C)O

1: C1-O2-C3-C4 52°; C6-C7-C8-Br9 -67°; C7-C10-O12-H29 -72°; hydrogen bond O12-H···O2 2.07 Å, 0.000
2: C1-O2-C3-C4 67°; C6-C7-C8-Br9 -62°; C7-C10-O12-H29 -152°; hydrogen bond O12-H···O2 2.00 Å, 0.070
3: C1-O2-C3-C4 51°; C6-C7-C8-Br9 -175°; C7-C10-O12-H29 -69°; hydrogen bond O12-H···O2 2.08 Å, 0.100
4: C1-O2-C3-C4 65°; C6-C7-C8-Br9 53°; C7-C10-O12-H29 -150°; hydrogen bond O12-H···O2 1.95 Å, 0.105
5: C1-O2-C3-C4 66°; C6-C7-C8-Br9 -161°; C7-C10-O12-H29 -154°; hydrogen bond O12-H···O2 2.02 Å, 0.136

CO[C@]1(C)CC[C@@H](CBr)[C@@]1(C)O

1: C1-O2-C3-C4 59°; C6-C7-C8-Br9 179°; C7-C10-O12-H29 -77°, 0.000
2: C1-O2-C3-C4 54°; C6-C7-C8-Br9 -66°; C7-C10-O12-H29 -169°, 0.012
3: C1-O2-C3-C4 51°; C6-C7-C8-Br9 59°; C7-C10-O12-H29 -49°, 0.031
4: C1-O2-C3-C4 -50°; C6-C7-C8-Br9 -168°; C7-C10-O12-H29 -67°, 0.065
5: C1-O2-C3-C4 53°; C6-C7-C8-Br9 48°; C7-C10-O12-H29 15°, 0.077

CO[C@]1(C)CCS[C@@H](OC(F)(F)F)C1

1: C1-O2-C3-C4 -57°; S7-C8-O9-C10 -126°; C8-O9-C10-F11 -60°; O2 on C3 axial; C4 on C3 equatorial; O9 on C8 equatorial, 0.000
2: C1-O2-C3-C4 59°; S7-C8-O9-C10 -112°; C8-O9-C10-F11 -61°; O2 on C3 axial; C4 on C3 equatorial; O9 on C8 equatorial, 0.005
3: C1-O2-C3-C4 -52°; S7-C8-O9-C10 -100°; C8-O9-C10-F11 -64°; O2 on C3 equatorial; C4 on C3 axial; O9 on C8 axial, 0.036
4: C1-O2-C3-C4 53°; S7-C8-O9-C10 -98°; C8-O9-C10-F11 -63°; O2 on C3 equatorial; C4 on C3 axial; O9 on C8 axial, 0.041
5: C1-O2-C3-C4 168°; S7-C8-O9-C10 -99°; C8-O9-C10-F11 -63°; O2 on C3 equatorial; C4 on C3 axial; O9 on C8 axial, 0.071

CO[C@]1(C)CN[C@H]2[C@H](C)[C@](OCn3ccnc3)(OC(F)(F)F)C[C@H]21

1: C1-O2-C3-C4 53°; C8-C10-O11-C12 -61°; C10-O11-C12-N13 -163°; O11-C12-N13-C14 75°; C8-C10-O18-C19 -160°, 0.000
2: C1-O2-C3-C4 53°; C8-C10-O11-C12 180°; C10-O11-C12-N13 -77°; O11-C12-N13-C14 -57°; C8-C10-O18-C19 -83°, 0.021
3: C1-O2-C3-C4 173°; C8-C10-O11-C12 -50°; C10-O11-C12-N13 -172°; O11-C12-N13-C14 -93°; C8-C10-O18-C19 176°, 0.056
4: C1-O2-C3-C4 83°; C8-C10-O11-C12 -65°; C10-O11-C12-N13 107°; O11-C12-N13-C14 63°; C8-C10-O18-C19 -159°, 0.082
5: C1-O2-C3-C4 173°; C8-C10-O11-C12 -46°; C10-O11-C12-N13 -64°; O11-C12-N13-C14 -66°; C8-C10-O18-C19 -159°, 0.104